# Computed molecules in contact (gas phase, best geometry found, against the relaxed molecules far apart, machine-learned potential, ±0.004 eV)

| pair | interaction energy (eV) | closest contact |
| --- | --- | --- |
| C=CN(C)CN with N-methylacetamide, CNC(C)=O | -0.246 | H···O 2.10 Å |